Isomers, calculated (gas phase, 298.15 K, machine-learned potential, ±1 kJ/mol)

C7H11F2NO3

isomer,enthalpy above the lowest of these (kJ/mol)
COC(=O)[C@@H]1COCN[C@@H]1C(F)F,0.7
COC(=O)[C@@H]1COCN[C@H]1C(F)F,0.0

C6H11BrO

isomer,enthalpy above the lowest of these (kJ/mol)
CC[C@@H](Br)C[C@@H]1CO1,2.3
CC[C@@H](Br)C[C@H]1CO1,0.0

C12H13NO2

isomer,enthalpy above the lowest of these (kJ/mol)
COC(=O)[C@@H]1C[C@@H]1/C=C\c1ccncc1,8.8
COC(=O)[C@@H]1C[C@H]1/C=C\c1ccncc1,5.1
COC(=O)[C@@H]1C[C@H]1/C=C/c1ccncc1,2.8
COC(=O)[C@@H]1C[C@@H]1/C=C/c1ccncc1,0.0